Bond dissociation enthalpies, computed (isolated molecules, 298.15 K, some bonds left out, ±2 kJ/mol)

OC(S)Oc1nnns1:

bond  radicals formed        bond dissociation enthalpy (kJ/mol)
C-O   O[CH]S + [O]c1nnns1    292.2
C-S   O[CH]Oc1nnns1 + [SH]   299.7
S-H   OC([S])Oc1nnns1 + [H]  370.9
C-H   O[C](S)Oc1nnns1 + [H]  399.2
C-O   [OH] + S[CH]Oc1nnns1   408.6
O-H   [O]C(S)Oc1nnns1 + [H]  437.0

CC#CC=CC=CC=O:

bond  radicals formed          bond dissociation enthalpy (kJ/mol)
C-H   [CH2]C#CC=CC=CC=O + [H]  365.0
C-H   CC#CC=CC=C[C]=O + [H]    378.9
C-C   [CH]=CC=CC#CC + [CH]=O   414.0
C-H   CC#CC=C[C]=CC=O + [H]    414.1
C-H   CC#C[C]=CC=CC=O + [H]    425.2
C-H   CC#CC=[C]C=CC=O + [H]    428.8
C-H   CC#CC=CC=[C]C=O + [H]    475.9
C-C   [CH]=CC#CC + [CH]=CC=O   508.6
C-C   [CH3] + [C]#CC=CC=CC=O   516.1
C-C   [C]#CC + [CH]=CC=CC=O    585.7

NC(=O)CC(O)CS:

bond  radicals formed          bond dissociation enthalpy (kJ/mol)
C-S   [CH2]C(O)CC(N)=O + [SH]  321.2
C-C   NC(=O)C[CH]O + [CH2]S    338.6
C-C   [CH2]C(N)=O + O[CH]CS    356.4
S-H   NC(=O)CC(O)C[S] + [H]    365.7
C-C   N[C]=O + [CH2]C(O)CS     378.5
C-H   NC(=O)C[C](O)CS + [H]    382.5
C-H   NC(=O)CC(O)[CH]S + [H]   396.9
C-H   NC(=O)[CH]C(O)CS + [H]   407.6
C-O   NC(=O)C[CH]CS + [OH]     410.1
C-N   [NH2] + O=[C]CC(O)CS     423.6
O-H   NC(=O)CC([O])CS + [H]    453.5
N-H   [NH]C(=O)CC(O)CS + [H]   478.4

ONC1CCC(F)CN1:

bond  radicals formed         bond dissociation enthalpy (kJ/mol)
N-O   [OH] + [NH]C1CCC(F)CN1  274.6
C-N   [NH]O + FC1CC[CH]NC1    284.8
O-H   [O]NC1CCC(F)CN1 + [H]   318.2
N-H   O[N]C1CCC(F)CN1 + [H]   344.4
C-H   ON[C]1CCC(F)CN1 + [H]   387.1
N-H   ONC1CCC(F)C[N]1 + [H]   412.0
C-H   ONC1CC[C](F)CN1 + [H]   418.3
C-H   ONC1C[CH]C(F)CN1 + [H]  419.8
C-H   ONC1[CH]CC(F)CN1 + [H]  421.5
C-F   ONC1CC[CH]CN1 + [F]     485.2

C1NCC2CCC2N1:

bond  radicals formed        bond dissociation enthalpy (kJ/mol)
C-H   [CH]1NCNC2CCC12 + [H]  379.9
C-H   [CH]1NCC2CCC2N1 + [H]  381.6
N-H   C1[N]C2CCC2CN1 + [H]   398.5
C-H   C1NCC2CC[C]2N1 + [H]   399.0
N-H   C1[N]CC2CCC2N1 + [H]   402.2
C-H   C1NC[C]2CCC2N1 + [H]   419.5
C-H   [CH]1CC2CNCNC12 + [H]  421.2
C-H   [CH]1CC2NCNCC12 + [H]  422.6

CC(C)(C)CN=CCS:

bond  radicals formed           bond dissociation enthalpy (kJ/mol)
C-S   [CH2]C=NCC(C)(C)C + [SH]  267.2
C-C   C[C](C)C + [CH2]N=CCS     318.6
C-N   [CH2]C(C)(C)C + [N]=CCS   325.5
C-C   [CH]=NCC(C)(C)C + [CH2]S  352.5
C-H   CC(C)(C)CN=C[CH]S + [H]   354.6
C-H   CC(C)(C)[CH]N=CCS + [H]   363.9
S-H   CC(C)(C)CN=CC[S] + [H]    366.8
C-C   [CH3] + C[C](C)CN=CCS     371.8
C-H   CC(C)(C)CN=[C]CS + [H]    407.1
C-H   [CH2]C(C)(C)CN=CCS + [H]  428.9

CCC(C)C1CC1:

bond  radicals formed         bond dissociation enthalpy (kJ/mol)
C-C   [CH2]C + C[CH]C1CC1     357.4
C-C   CC[CH]C1CC1 + [CH3]     362.5
C-C   [CH3] + [CH2]C(C)C1CC1  373.2
C-H   CC[C](C)C1CC1 + [H]     401.7
C-C   C[CH]CC + [CH]1CC1      405.5
C-H   C[CH]C(C)C1CC1 + [H]    413.4
C-H   [CH2]CC(C)C1CC1 + [H]   422.1
C-H   [CH2]C(CC)C1CC1 + [H]   425.2
C-H   CCC(C)[C]1CC1 + [H]     444.5
C-H   CCC(C)C1[CH]C1 + [H]    454.2

O=CC(=O)C(=O)O:

bond  radicals formed         bond dissociation enthalpy (kJ/mol)
C-C   [CH]=O + O=[C]C(=O)O    288.0
C-C   O=[C]C=O + O=[C]O       305.4
C-H   O=[C]C(=O)C(=O)O + [H]  329.3
C-O   O=[C]C(=O)C=O + [OH]    406.7